Enthalpies of isomers of C9H12O3, computed (gas phase, 298.15 K, machine-learned potential, ±2 kJ/mol)

isomer: enthalpy above the lowest of these (kJ/mol)
- C#C[C@@H](CCC(C)=O)OC(C)=O: 0.0
- C=C/C=C/OCC(=C)CC(=O)O: 2.3
- C=CC(=C)CO/C=C/CC(=O)O: 9.2
- C=C(CO/C=C/C1CC1)C(=O)O: 46.4
- C#CC[C@@H](C=C)OC(=O)CCO: 77.5
- C#CCCC(=O)O[C@@H](C=C)CO: 78.5
- C=C(CO/C=C/C(C)=O)[C@@H]1CO1: 129.4
- C=C(CO/C=C\[C@@H]1CO1)C(C)=O: 138.3